Enthalpies of isomers, calculated (gas phase, 298.15 K):

C11H11ClO2 (±3 kJ/mol)

isomer: enthalpy above the lowest of these (kJ/mol)
O=C(O)C/C=C/Cc1ccc(Cl)cc1: 0.0
CC(=O)O/C=C\Cc1ccc(Cl)cc1: 32.1

C8H15PS (±0.8 kJ/mol)

CS/C=C(\C1CC1)P(C)C: 0.0
CS/C=C(/C1CC1)P(C)C: 6.7

C9H11ClSi (±2 kJ/mol)

C=CC[SiH2]c1ccc(Cl)cc1: 0.0
[SiH3]C/C=C/c1ccc(Cl)cc1: 10.4
[SiH3][C@H]1C[C@@H]1c1ccc(Cl)cc1: 44.5

C15H13N (±1.1 kJ/mol)

C(=C\c1ccccc1)/C=N/c1ccccc1: 0.0
C(/C=C/c1ccccc1)=N/c1ccccc1: 9.8
C(=C/c1ccccc1)/C=N/c1ccccc1: 12.4
C(=C/c1ccccc1)/C=N\c1ccccc1: 21.9

C6H14N2O4 (±2 kJ/mol)

COC(C[N+](=O)[O-])(OC)N(C)C: 0.0
COC(CN(C)C)(OC)[N+](=O)[O-]: 16.4

C13H14O3 (±1.1 kJ/mol)

CC(=O)OCC(=O)/C=C/c1ccc(C)cc1: 0.0
CC(=O)OCC(=O)/C=C\c1ccc(C)cc1: 15.7

C5H7F3N2O3 (±2 kJ/mol)

O=C(O)CNC(=O)NCC(F)(F)F: 0.0
NC(=O)CN(C=O)COC(F)(F)F: 65.7

C6H7NOS (±1.7 kJ/mol)

CSc1cc(O)ccn1: 0.0
OCc1cc(S)ccn1: 16.1
OCc1ccnc(S)c1: 23.4
COc1cc(S)ccn1: 24.1
COc1ccnc(S)c1: 41.3